# Computed electron affinities of radicals (gas phase, 298.15 K, ±0.02 eV)

radical,anion,electron affinity (eV)
NCC1=Nc2ccc(C=O)cc2[N]1,NCc1nc2ccc(C=O)cc2[n-]1,3.669